**Electron affinities of radicals (calculated, gas phase, 298.15 K, from a machine-learned potential, ±2 kJ/mol)**

{"radical": "[O]C(=O)CC(=O)OCCl", "anion": "O=C([O-])CC(=O)OCCl", "electron_affinity_kj_per_mol": 391}
{"radical": "O=C(O)[CH]C(=O)OCCl", "anion": "O=C(O)[CH-]C(=O)OCCl", "electron_affinity_kj_per_mol": 337}
{"radical": "[CH2]S(=O)(=O)CNc1cccc(Cl)c1", "anion": "[CH2-]S(=O)(=O)CNc1cccc(Cl)c1", "electron_affinity_kj_per_mol": 252}
{"radical": "CS(=O)(=O)[CH]Nc1cccc(Cl)c1", "anion": "CS(=O)(=O)[CH-]Nc1cccc(Cl)c1", "electron_affinity_kj_per_mol": 193}
{"radical": "CS(=O)(=O)C[N]c1cccc(Cl)c1", "anion": "CS(=O)(=O)C[N-]c1cccc(Cl)c1", "electron_affinity_kj_per_mol": 254}
{"radical": "[C]#CCC(=O)CCc1ccccc1", "anion": "[C-]#CCC(=O)CCc1ccccc1", "electron_affinity_kj_per_mol": 335}
{"radical": "C#C[CH]C(=O)CCc1ccccc1", "anion": "C#C[CH-]C(=O)CCc1ccccc1", "electron_affinity_kj_per_mol": 220}
{"radical": "C#CCC(=O)[CH]Cc1ccccc1", "anion": "C#CCC(=O)[CH-]Cc1ccccc1", "electron_affinity_kj_per_mol": 208}
{"radical": "[C]#CC(N)C(=O)OCCN", "anion": "[C-]#CC(N)C(=O)OCCN", "electron_affinity_kj_per_mol": 341}
{"radical": "C#C[C](N)C(=O)OCCN", "anion": "C#C[C-](N)C(=O)OCCN", "electron_affinity_kj_per_mol": 147}
{"radical": "C#CC([NH])C(=O)OCCN", "anion": "C#CC([NH-])C(=O)OCCN", "electron_affinity_kj_per_mol": 149}
{"radical": "C#CC(N)C(=O)OCC[NH]", "anion": "C#CC(N)C(=O)OCC[NH-]", "electron_affinity_kj_per_mol": 104}
{"radical": "CC1[CH]C(=O)N(C(C)C)C1", "anion": "CC1[CH-]C(=O)N(C(C)C)C1", "electron_affinity_kj_per_mol": 146}
{"radical": "[NH]C(Cc1cccs1)c1ccc(Cl)cc1", "anion": "[NH-]C(Cc1cccs1)c1ccc(Cl)cc1", "electron_affinity_kj_per_mol": 146}